Bonds broken and formed, calculated (isolated molecules, 298.15 K, bond dissociation enthalpies in kJ/mol, ±2 kJ/mol)

CN(C)c1csc(C#N)n1 + F → CN(C)c1csc(F)n1 + C#N
Broken: C-C in CN(C)c1csc(C#N)n1 537.8, F-H in F 570.3
Formed: C-F in CN(C)c1csc(F)n1 515.8, C-H in C#N 528.3
ΔH = 1108.1 - 1044.1 = 64.0 kJ/mol